**Conformers of O/C(=C/F)COC(F)(F)F (computed, isolated molecules, atoms numbered as in the SMILES, hydrogens last, from a machine-learned potential, ±0.4 kJ/mol)**

conformer,shape,relative energy (kJ/mol)
1,H11-O1-C2-C3 -145°; O1-C2-C5-O6 -53°; C2-C5-O6-C7 168°; C5-O6-C7-F8 -63°,0.00
2,H11-O1-C2-C3 -147°; O1-C2-C5-O6 -49°; C2-C5-O6-C7 -97°; C5-O6-C7-F8 177°,2.46
3,H11-O1-C2-C3 -151°; O1-C2-C5-O6 -65°; C2-C5-O6-C7 118°; C5-O6-C7-F8 57°,3.94
4,H11-O1-C2-C3 -9°; O1-C2-C5-O6 -70°; C2-C5-O6-C7 174°; C5-O6-C7-F8 60°,7.31
5,H11-O1-C2-C3 10°; O1-C2-C5-O6 65°; C2-C5-O6-C7 86°; C5-O6-C7-F8 178°,8.72